# Isomers of C2HN5, calculated (gas phase, 298.15 K, ±0.014 eV)

isomer: enthalpy above the lowest of these (eV)
N#Cc1nn[nH]n1: 0.000
N#Cn1ncnn1: 0.752
N#Cn1cnnn1: 0.762